Computed conformers (isolated molecules, atoms numbered as in the SMILES, hydrogens last, ±0.4 kJ/mol)

**O=C(N[C@@H]1CCNC1)N[C@@]12CCCS[C@H]1[C@@H]1CCNCN[C@@H]1CC2**

{"conformer": "1", "shape": "O1-C2-N3-C4 15°; C2-N3-C4-C5 58°; O1-C2-N9-C10 14°; C2-N9-C10-C11 56°; hydrogen bond N7-H···O1 2.26 Å", "relative_energy_kj_per_mol": 0.00}
{"conformer": "2", "shape": "O1-C2-N3-C4 17°; C2-N3-C4-C5 -166°; O1-C2-N9-C10 13°; C2-N9-C10-C11 61°", "relative_energy_kj_per_mol": 0.38}
{"conformer": "3", "shape": "O1-C2-N3-C4 179°; C2-N3-C4-C5 64°; O1-C2-N9-C10 1°; C2-N9-C10-C11 62°; hydrogen bond N9-H···N7 2.03 Å", "relative_energy_kj_per_mol": 2.93}
{"conformer": "4", "shape": "O1-C2-N3-C4 -166°; C2-N3-C4-C5 -77°; O1-C2-N9-C10 4°; C2-N9-C10-C11 62°", "relative_energy_kj_per_mol": 4.30}
{"conformer": "5", "shape": "O1-C2-N3-C4 13°; C2-N3-C4-C5 -172°; O1-C2-N9-C10 10°; C2-N9-C10-C11 57°", "relative_energy_kj_per_mol": 20.41}

**O=C(N[C@@H]1CCNC1)N[C@@H]1CCCc2ccccc21**

{"conformer": "1", "shape": "O1-C2-N3-C4 14°; C2-N3-C4-C5 -167°; O1-C2-N9-C10 10°; C2-N9-C10-C11 -85°", "relative_energy_kj_per_mol": 0.00}
{"conformer": "2", "shape": "O1-C2-N3-C4 14°; C2-N3-C4-C5 -167°; O1-C2-N9-C10 10°; C2-N9-C10-C11 -138°", "relative_energy_kj_per_mol": 1.92}
{"conformer": "3", "shape": "O1-C2-N3-C4 12°; C2-N3-C4-C5 -175°; O1-C2-N9-C10 9°; C2-N9-C10-C11 -83°", "relative_energy_kj_per_mol": 7.64}
{"conformer": "4", "shape": "O1-C2-N3-C4 10°; C2-N3-C4-C5 -171°; O1-C2-N9-C10 10°; C2-N9-C10-C11 -86°", "relative_energy_kj_per_mol": 7.66}
{"conformer": "5", "shape": "O1-C2-N3-C4 -167°; C2-N3-C4-C5 54°; O1-C2-N9-C10 -4°; C2-N9-C10-C11 68°; hydrogen bond N9-H···N7 1.97 Å", "relative_energy_kj_per_mol": 8.48}

**O=C(N[C@@H]1CCNC1)N[C@@H]1CCc2ccccc21**

{"conformer": "1", "shape": "O1-C2-N3-C4 -160°; C2-N3-C4-C5 53°; O1-C2-N9-C10 7°; C2-N9-C10-C11 -141°; hydrogen bond N9-H···N7 1.96 Å", "relative_energy_kj_per_mol": 0.00}
{"conformer": "2", "shape": "O1-C2-N3-C4 14°; C2-N3-C4-C5 -162°; O1-C2-N9-C10 14°; C2-N9-C10-C11 -156°", "relative_energy_kj_per_mol": 2.29}
{"conformer": "3", "shape": "O1-C2-N3-C4 -14°; C2-N3-C4-C5 -75°; O1-C2-N9-C10 13°; C2-N9-C10-C11 -153°", "relative_energy_kj_per_mol": 3.82}
{"conformer": "4", "shape": "O1-C2-N3-C4 14°; C2-N3-C4-C5 -169°; O1-C2-N9-C10 10°; C2-N9-C10-C11 -83°", "relative_energy_kj_per_mol": 3.85}
{"conformer": "5", "shape": "O1-C2-N3-C4 -9°; C2-N3-C4-C5 -167°; O1-C2-N9-C10 -155°; C2-N9-C10-C11 54°", "relative_energy_kj_per_mol": 5.33}

**O=C(N[C@@H]1CCNC1)c1c(/C=N/O)cncc1NCCO**

{"conformer": "1", "shape": "O1-C2-N3-C4 14°; C2-N3-C4-C5 173°; O1-C2-C9-C10 -147°; C9-C10-C11-N12 -143°; C11-N12-O13-H32 179°; hydrogen bond N18-H···O1 1.91 Å", "relative_energy_kj_per_mol": 0.00}
{"conformer": "2", "shape": "O1-C2-N3-C4 -8°; C2-N3-C4-C5 -91°; O1-C2-C9-C10 136°; C9-C10-C11-N12 148°; C11-N12-O13-H32 178°; hydrogen bond N18-H···O1 2.00 Å", "relative_energy_kj_per_mol": 0.72}
{"conformer": "3", "shape": "O1-C2-N3-C4 -8°; C2-N3-C4-C5 -92°; O1-C2-C9-C10 135°; C9-C10-C11-N12 148°; C11-N12-O13-H32 179°; hydrogen bond N18-H···O1 2.04 Å", "relative_energy_kj_per_mol": 0.73}
{"conformer": "4", "shape": "O1-C2-N3-C4 -1°; C2-N3-C4-C5 -121°; O1-C2-C9-C10 137°; C9-C10-C11-N12 147°; C11-N12-O13-H32 180°; hydrogen bond N18-H···O1 2.00 Å", "relative_energy_kj_per_mol": 2.00}
{"conformer": "5", "shape": "O1-C2-N3-C4 6°; C2-N3-C4-C5 -175°; O1-C2-C9-C10 -135°; C9-C10-C11-N12 -52°; C11-N12-O13-H32 174°; hydrogen bond N3-H···N12 1.99 Å; hydrogen bond N18-H···O1 1.91 Å", "relative_energy_kj_per_mol": 8.38}

**O=C(N[C@@H]1CCNC1)c1c(/C=N\O)cncc1NCCO**

{"conformer": "1", "shape": "O1-C2-N3-C4 4°; C2-N3-C4-C5 -80°; O1-C2-C9-C10 -129°; C9-C10-C11-N12 -89°; C11-N12-O13-H32 -173°; hydrogen bond N3-H···O13 2.01 Å; hydrogen bond N18-H···O1 2.17 Å; hydrogen bond O21-H···O1 1.95 Å", "relative_energy_kj_per_mol": 0.00}
{"conformer": "2", "shape": "O1-C2-N3-C4 -3°; C2-N3-C4-C5 -68°; O1-C2-C9-C10 135°; C9-C10-C11-N12 94°; C11-N12-O13-H32 173°; hydrogen bond N3-H···O13 2.09 Å; hydrogen bond N18-H···O1 2.04 Å", "relative_energy_kj_per_mol": 4.90}
{"conformer": "3", "shape": "O1-C2-N3-C4 5°; C2-N3-C4-C5 -145°; O1-C2-C9-C10 -129°; C9-C10-C11-N12 -133°; C11-N12-O13-H32 180°; hydrogen bond N18-H···O1 2.20 Å; hydrogen bond O21-H···O1 1.97 Å", "relative_energy_kj_per_mol": 5.92}
{"conformer": "4", "shape": "O1-C2-N3-C4 -3°; C2-N3-C4-C5 -91°; O1-C2-C9-C10 138°; C9-C10-C11-N12 133°; C11-N12-O13-H32 179°; hydrogen bond N18-H···O1 1.99 Å", "relative_energy_kj_per_mol": 14.66}
{"conformer": "5", "shape": "O1-C2-N3-C4 -4°; C2-N3-C4-C5 -173°; O1-C2-C9-C10 94°; C9-C10-C11-N12 143°; C11-N12-O13-H32 -178°; hydrogen bond O21-H···O1 1.92 Å", "relative_energy_kj_per_mol": 19.53}

**O=C(N[C@@H]1CCNC1)c1ccncn1**

{"conformer": "1", "shape": "O1-C2-N3-C4 2°; C2-N3-C4-C5 64°; O1-C2-C9-C10 -2°; hydrogen bond N7-H···O1 2.29 Å", "relative_energy_kj_per_mol": 0.00}
{"conformer": "2", "shape": "O1-C2-N3-C4 2°; C2-N3-C4-C5 -159°; O1-C2-C9-C10 2°", "relative_energy_kj_per_mol": 2.02}
{"conformer": "3", "shape": "O1-C2-N3-C4 1°; C2-N3-C4-C5 -74°; O1-C2-C9-C10 -1°", "relative_energy_kj_per_mol": 5.61}
{"conformer": "4", "shape": "O1-C2-N3-C4 0°; C2-N3-C4-C5 -163°; O1-C2-C9-C10 1°", "relative_energy_kj_per_mol": 5.67}
{"conformer": "5", "shape": "O1-C2-N3-C4 2°; C2-N3-C4-C5 -147°; O1-C2-C9-C10 2°", "relative_energy_kj_per_mol": 5.90}